# Conformers (computed, gas phase, atoms numbered as in the SMILES, hydrogens last, machine-learned potential, ±0.1 kcal/mol)

## C=C/C=C(\C=O)OC(F)(F)F

| conformer | shape | energy above the lowest (kcal/mol) |
| --- | --- | --- |
| 1 | C1-C2-C3-C4 180°; C3-C4-C5-O6 -3°; C3-C4-O7-C8 91°; C4-O7-C8-F9 56° | 0.00 |
| 2 | C1-C2-C3-C4 -180°; C3-C4-C5-O6 178°; C3-C4-O7-C8 88°; C4-O7-C8-F9 172° | 1.20 |
| 3 | C1-C2-C3-C4 180°; C3-C4-C5-O6 -180°; C3-C4-O7-C8 -1°; C4-O7-C8-F9 -180° | 1.74 |
| 4 | C1-C2-C3-C4 46°; C3-C4-C5-O6 -177°; C3-C4-O7-C8 86°; C4-O7-C8-F9 173° | 3.88 |
| 5 | C1-C2-C3-C4 -46°; C3-C4-C5-O6 172°; C3-C4-O7-C8 90°; C4-O7-C8-F9 171° | 4.10 |

16
C=C/C=C(\C=O)OC(F)(F)F conformer 1, 0.00 kcal/mol
C -0.74 2.83 0.91
C -1.00 1.55 0.60
C -0.03 0.76 -0.13
C -0.17 -0.53 -0.49
C -1.34 -1.41 -0.29
O -2.34 -1.10 0.31
O 0.85 -1.12 -1.25
C 1.81 -1.74 -0.54
F 1.32 -2.67 0.28
F 2.63 -2.33 -1.39
F 2.52 -0.89 0.20
H 0.20 3.30 0.63
H -1.45 3.43 1.45
H -1.93 1.09 0.88
H 0.90 1.24 -0.41
H -1.22 -2.41 -0.75

16
C=C/C=C(\C=O)OC(F)(F)F conformer 2, 1.20 kcal/mol
C 0.34 0.29 3.01
C 0.09 -0.38 1.88
C -0.21 0.32 0.64
C -0.48 -0.25 -0.55
C -0.57 -1.69 -0.82
O -0.85 -2.15 -1.90
O -0.80 0.57 -1.63
C 0.24 1.02 -2.36
F -0.24 1.62 -3.43
F 0.98 1.90 -1.68
F 1.06 0.04 -2.74
H 0.33 1.37 3.04
H 0.57 -0.23 3.93
H 0.12 -1.46 1.88
H -0.21 1.40 0.69
H -0.37 -2.35 0.04

16
C=C/C=C(\C=O)OC(F)(F)F conformer 3, 1.74 kcal/mol
C 2.32 1.66 -0.45
C 1.43 0.75 -0.86
C 0.36 0.30 0.01
C -0.59 -0.61 -0.31
C -0.67 -1.30 -1.62
O -1.53 -2.11 -1.89
O -1.60 -1.04 0.51
C -1.72 -0.57 1.77
F -2.76 -1.16 2.31
F -1.91 0.75 1.80
F -0.65 -0.83 2.51
H 3.11 2.00 -1.10
H 2.26 2.09 0.54
H 1.51 0.35 -1.86
H 0.34 0.75 0.99
H 0.10 -1.02 -2.35

16
C=C/C=C(\C=O)OC(F)(F)F conformer 4, 3.88 kcal/mol
C 0.13 -2.54 -0.04
C 1.17 -1.69 -0.05
C 1.05 -0.24 -0.21
C 0.17 0.54 0.42
C -0.71 0.14 1.55
O -1.52 0.87 2.04
O 0.15 1.91 0.15
C -0.61 2.28 -0.91
F -0.65 3.60 -0.93
F -1.85 1.81 -0.84
F -0.10 1.86 -2.07
H 0.29 -3.60 0.06
H -0.88 -2.19 -0.17
H 2.17 -2.08 -0.00
H 1.72 0.24 -0.91
H -0.53 -0.88 1.93

## CC(=O)n1ccc(C(=O)Oc2c(C)cc(NN)cc2N)n1

| conformer | shape | energy above the lowest (kcal/mol) |
| --- | --- | --- |
| 1 | C1-C2-N4-C5 180°; C6-C7-C8-O9 3°; C7-C8-O10-C11 180°; C8-O10-C11-C12 -76°; C14-C15-N16-N17 -156° | 0.00 |
| 2 | C1-C2-N4-C5 -179°; C6-C7-C8-O9 0°; C7-C8-O10-C11 175°; C8-O10-C11-C12 -120°; C14-C15-N16-N17 -157°; hydrogen bond N20-H···O9 2.12 Å | 0.07 |
| 3 | C1-C2-N4-C5 -180°; C6-C7-C8-O9 -177°; C7-C8-O10-C11 -178°; C8-O10-C11-C12 77°; C14-C15-N16-N17 25° | 0.70 |
| 4 | C1-C2-N4-C5 -180°; C6-C7-C8-O9 1°; C7-C8-O10-C11 180°; C8-O10-C11-C12 78°; C14-C15-N16-N17 -159° | 0.99 |

## C=C[C@@H](N/C=C\B(O)O)[N+](=O)[O-]

| conformer | shape | energy above the lowest (kcal/mol) |
| --- | --- | --- |
| 1 | C1-C2-C3-N4 -119°; C2-C3-N4-C5 -166°; C3-N4-C5-C6 -158°; C5-C6-B7-O8 177°; C6-B7-O8-H20 -1°; hydrogen bond N4-H···O9 2.03 Å | 0.00 |
| 2 | C1-C2-C3-N4 25°; C2-C3-N4-C5 58°; C3-N4-C5-C6 160°; C5-C6-B7-O8 -178°; C6-B7-O8-H20 1°; hydrogen bond N4-H···O9 2.00 Å | 1.65 |
| 3 | C1-C2-C3-N4 118°; C2-C3-N4-C5 46°; C3-N4-C5-C6 161°; C5-C6-B7-O8 -179°; C6-B7-O8-H20 0°; hydrogen bond N4-H···O9 2.00 Å | 1.91 |
| 4 | C1-C2-C3-N4 135°; C2-C3-N4-C5 -169°; C3-N4-C5-C6 -157°; C5-C6-B7-O8 -2°; C6-B7-O8-H20 178°; hydrogen bond N4-H···O8 2.04 Å | 3.16 |

## CO[C@@H]1N[C@@H]2[C@](Br)(/C=C/[C@@H]3NCCc4nnccc43)[C@]2(C(C)=O)S1

| conformer | shape | energy above the lowest (kcal/mol) |
| --- | --- | --- |
| 1 | C1-O2-C3-N4 -171°; C5-C6-C8-C9 -120°; C8-C9-C10-N11 -126°; C6-C20-C21-C22 -90° | 0.00 |
| 2 | C1-O2-C3-N4 -172°; C5-C6-C8-C9 -118°; C8-C9-C10-N11 -124°; C6-C20-C21-C22 -91° | 0.01 |
| 3 | C1-O2-C3-N4 60°; C5-C6-C8-C9 26°; C8-C9-C10-N11 -133°; C6-C20-C21-C22 -89° | 0.73 |
| 4 | C1-O2-C3-N4 60°; C5-C6-C8-C9 30°; C8-C9-C10-N11 -130°; C6-C20-C21-C22 -89° | 0.73 |
| 5 | C1-O2-C3-N4 -170°; C5-C6-C8-C9 56°; C8-C9-C10-N11 -125°; C6-C20-C21-C22 109° | 1.95 |